Bond dissociation enthalpies (calculated, isolated molecules, 298.15 K, some bonds left out, ±0.02 eV):

O=CCC(=O)C(=O)CCCO

bond,radicals formed,bond dissociation enthalpy (eV)
C-C,O=[C]CC=O + O=[C]CCCO,3.290
C-C,[CH]=O + [CH2]C(=O)C(=O)CCCO,3.311
C-C,[CH2]C=O + O=[C]C(=O)CCCO,3.314
C-C,[CH2]C(=O)C(=O)CC=O + [CH2]CO,3.681
C-C,O=[C]C(=O)CC=O + [CH2]CCO,3.721
C-C,[CH2]CC(=O)C(=O)CC=O + [CH2]O,3.818
C-H,O=[C]CC(=O)C(=O)CCCO + [H],3.866
C-H,O=CCC(=O)C(=O)[CH]CCO + [H],3.934
C-H,O=C[CH]C(=O)C(=O)CCCO + [H],4.030
C-H,O=CCC(=O)C(=O)CC[CH]O + [H],4.125
C-O,[CH2]CCC(=O)C(=O)CC=O + [OH],4.154
C-H,O=CCC(=O)C(=O)C[CH]CO + [H],4.309
O-H,[O]CCCC(=O)C(=O)CC=O + [H],4.629

O=C(O)C1CC1C(F)F

bond,radicals formed,bond dissociation enthalpy (eV)
C-H,O=C(O)C1CC1[C](F)F + [H],4.348
C-C,O=[C]O + FC(F)C1[CH]C1,4.496
C-C,O=C(O)C1[CH]C1 + F[CH]F,4.526
C-H,O=C(O)[C]1CC1C(F)F + [H],4.734
C-H,O=C(O)C1C[C]1C(F)F + [H],4.773
C-O,O=[C]C1CC1C(F)F + [OH],4.775
O-H,[O]C(=O)C1CC1C(F)F + [H],4.791
C-H,O=C(O)C1[CH]C1C(F)F + [H],4.809
C-F,O=C(O)C1CC1[CH]F + [F],5.134

O=CCC([SiH3])Cc1ccc([N+](=O)[O-])cc1

bond,radicals formed,bond dissociation enthalpy (eV)
C-C,O=CC[CH][SiH3] + [CH2]c1ccc([N+](=O)[O-])cc1,3.115
C-C,[CH2]C=O + O=[N+]([O-])c1ccc(C[CH][SiH3])cc1,3.423
C-C,[CH]=O + [CH2]C([SiH3])Cc1ccc([N+](=O)[O-])cc1,3.537
C-Si,O=CC[CH]Cc1ccc([N+](=O)[O-])cc1 + [SiH3],3.567
C-H,O=CCC([SiH3])[CH]c1ccc([N+](=O)[O-])cc1 + [H],3.705
C-H,O=C[CH]C([SiH3])Cc1ccc([N+](=O)[O-])cc1 + [H],3.822
C-H,O=[C]CC([SiH3])Cc1ccc([N+](=O)[O-])cc1 + [H],3.879
Si-H,O=CCC([SiH2])Cc1ccc([N+](=O)[O-])cc1 + [H],4.008
C-H,O=CC[C]([SiH3])Cc1ccc([N+](=O)[O-])cc1 + [H],4.098
C-C,[CH2]C([SiH3])CC=O + O=[N+]([O-])c1cc[c]cc1,4.431
C-H,O=CCC([SiH3])Cc1[c]cc([N+](=O)[O-])cc1 + [H],4.909
C-H,O=CCC([SiH3])Cc1c[c]c([N+](=O)[O-])cc1 + [H],5.002

C=CC1CC(NC(C)=O)CCC1=O

bond,radicals formed,bond dissociation enthalpy (eV)
C-H,C=C[C]1CC(NC(C)=O)CCC1=O + [H],3.418
C-C,C=CC1CC(N[C]=O)CCC1=O + [CH3],3.843
C-C,[CH]=C + CC(=O)NC1C[CH]C(=O)CC1,3.961
C-H,C=CC1CC(NC(C)=O)C[CH]C1=O + [H],3.961
C-H,C=CC1C[C](NC(C)=O)CCC1=O + [H],4.137
C-N,C=CC1C[CH]CCC1=O + CC([NH])=O,4.163
C-N,C=CC1CC([NH])CCC1=O + C[C]=O,4.209
C-H,[CH2]C(=O)NC1CCC(=O)C(C=C)C1 + [H],4.272
C-H,C=CC1CC(NC(C)=O)[CH]CC1=O + [H],4.303
C-H,C=CC1[CH]C(NC(C)=O)CCC1=O + [H],4.319
N-H,C=CC1CC([N]C(C)=O)CCC1=O + [H],4.659
C-H,C=[C]C1CC(NC(C)=O)CCC1=O + [H],4.735
C-H,[CH]=CC1CC(NC(C)=O)CCC1=O + [H],4.802